Bond dissociation enthalpy by substituent (calculated, gas phase, 298.15 K, ±0.5 kcal/mol)

substituent: molecule; product; bond dissociation enthalpy (kcal/mol)
- carboxy: O=C(O)c1cccc(NCO)c1; O=C(O)c1[c]c(NCO)ccc1 + [H]; 112.8
- chloro: OCNc1cccc(Cl)c1; OCNc1[c]c(Cl)ccc1 + [H]; 113.6
- acetoxy: CC(=O)Oc1cccc(NCO)c1; CC(=O)Oc1[c]c(NCO)ccc1 + [H]; 113.7
- acetyl: CC(=O)c1cccc(NCO)c1; CC(=O)c1[c]c(NCO)ccc1 + [H]; 113.2
- phenyl: OCNc1cccc(-c2ccccc2)c1; OCNc1[c]c(-c2ccccc2)ccc1 + [H]; 111.6

- cyano: N#CN1CCC(F)C1; N#CN1C[CH]C(F)C1 + [H]; 100.1
- benzyl: FC1CCN(Cc2ccccc2)C1; FC1[CH]CN(Cc2ccccc2)C1 + [H]; 99.0
- methoxycarbonyl: COC(=O)N1CCC(F)C1; COC(=O)N1C[CH]C(F)C1 + [H]; 100.3
- carbamoyl: NC(=O)N1CCC(F)C1; NC(=O)N1C[CH]C(F)C1 + [H]; 100.2
- hydroxy: ON1CCC(F)C1; ON1C[CH]C(F)C1 + [H]; 99.6